Bond strengths (computed, isolated molecules, 298.15 K, ±0.02 eV)

**COP(=O)(OC)OC(C)CC(C)=O**

bond	radicals formed	bond dissociation enthalpy (eV)
C-C	C[CH]OP(=O)(OC)OC + [CH2]C(C)=O	3.727
C-C	[CH2]C(C)OP(=O)(OC)OC + acetyl radical (C[C]=O)	3.738
C-C	COP(=O)(OC)OC(C)C[C]=O + methyl radical ([CH3])	3.740
C-O	methyl radical ([CH3]) + COP([O])(=O)OC(C)CC(C)=O	3.949
C-C	COP(=O)(OC)O[CH]CC(C)=O + methyl radical ([CH3])	3.961
C-H	COP(=O)(OC)OC(C)[CH]C(C)=O + hydrogen atom ([H])	4.119
C-O	COP([O])(=O)OC + C[CH]CC(C)=O	4.126
C-H	[CH2]C(=O)CC(C)OP(=O)(OC)OC + hydrogen atom ([H])	4.198
C-H	COP(=O)(OC)O[C](C)CC(C)=O + hydrogen atom ([H])	4.270
C-H	[CH2]OP(=O)(OC)OC(C)CC(C)=O + hydrogen atom ([H])	4.335
C-H	[CH2]C(CC(C)=O)OP(=O)(OC)OC + hydrogen atom ([H])	4.500
O-P	methoxy radical (C[O]) + CO[P](=O)OC(C)CC(C)=O	4.941
O-P	CO[P](=O)OC + CC(=O)CC(C)[O]	5.034

**CC(=O)OCOc1ccccc1**

bond	radicals formed	bond dissociation enthalpy (eV)
C-O	[CH2]OC(C)=O + phenoxy radical ([O]c1ccccc1)	2.994
C-O	CC([O])=O + [CH2]Oc1ccccc1	3.878
C-C	methyl radical ([CH3]) + O=[C]OCOc1ccccc1	4.078
C-O	acetyl radical (C[C]=O) + [O]COc1ccccc1	4.214
C-H	[CH2]C(=O)OCOc1ccccc1 + hydrogen atom ([H])	4.278
C-H	CC(=O)O[CH]Oc1ccccc1 + hydrogen atom ([H])	4.293
C-O	CC(=O)OC[O] + phenyl radical ([c]1ccccc1)	4.318
C-H	CC(=O)OCOc1c[c]ccc1 + hydrogen atom ([H])	4.879
C-H	CC(=O)OCOc1[c]cccc1 + hydrogen atom ([H])	4.899
C-H	CC(=O)OCOc1cc[c]cc1 + hydrogen atom ([H])	4.929

**C#CCC(Cl)Cl**

bond	radicals formed	bond dissociation enthalpy (eV)
C-C	C#C[CH2] + Cl[CH]Cl	3.254
C-Cl	C#CC[CH]Cl + chlorine atom ([Cl])	3.444
C-H	C#C[CH]C(Cl)Cl + hydrogen atom ([H])	3.892
C-H	C#CC[C](Cl)Cl + hydrogen atom ([H])	4.159
C-C	[C]#C + [CH2]C(Cl)Cl	5.386
C-H	[C]#CCC(Cl)Cl + hydrogen atom ([H])	5.800

**COc1nncn1C#CO**

bond	radicals formed	bond dissociation enthalpy (eV)
O-H	COc1nncn1C#C[O] + hydrogen atom ([H])	2.675
C-O	methyl radical ([CH3]) + [O]c1nncn1C#CO	2.686
C-N	COC1=NN=C[N]1 + [C]#CO	4.240
C-H	[CH2]Oc1nncn1C#CO + hydrogen atom ([H])	4.343
C-O	methoxy radical (C[O]) + OC#Cn1[c]nnc1	4.856
C-O	[C]#Cn1cnnc1OC + hydroxyl radical ([OH])	5.040
C-H	COc1nn[c]n1C#CO + hydrogen atom ([H])	5.163